Isomers (calculated, gas phase, 298.15 K)

**C12H16O2Si (±3 kJ/mol)**

isomer	relative enthalpy (kJ/mol)
C=CO[C@H](/C=C/[SiH3])c1ccc(OC)cc1	0
C=CO[C@H]([SiH3])/C=C/c1ccc(OC)cc1	6

**C9H13FO2 (±0.9 kJ/mol)**

isomer	relative enthalpy (kJ/mol)
O=C(/C=C/[C@H](O)CF)C1CCC1	0
O=C(/C=C\[C@H](O)CF)C1CCC1	3

**C15H26N4S (±1.3 kJ/mol)**

isomer	relative enthalpy (kJ/mol)
CC[C@H]1CC[C@@H](NC[C@H]2NCCC[C@H]2C)c2snnc21	0
CC[C@H]1CC[C@H](NC[C@@H]2NCCC[C@H]2C)c2snnc21	1
CC[C@H]1CC[C@H](NC[C@@H]2NCCC[C@@H]2C)c2snnc21	4
CC[C@H]1CC[C@H](NC[C@H]2NCCC[C@H]2C)c2snnc21	6